Computed positions (bohr), relaxed molecules. Atoms in no particular order

22
C6H13NOSi
C -1.331 -3.389 -1.244
C -2.019 0.632 1.411
H -3.042 1.243 3.076
H 0.745 5.734 2.056
N -0.828 2.561 0.262
Si 4.241 1.140 -0.139
H -3.059 -2.977 2.396
H 1.469 4.077 -2.518
H -1.648 6.400 -0.185
C -1.060 5.089 1.291
H 0.596 0.892 -3.033
H -3.081 -6.870 -0.088
O -0.803 -2.532 -3.336
C -1.270 -6.215 -0.814
H -2.462 5.110 2.788
C 1.183 2.252 -1.601
H 4.011 -1.474 0.790
H 6.263 1.280 -2.055
H -0.844 -7.167 -2.581
C -2.127 -1.907 0.924
H 0.164 -6.681 0.591
H 4.899 2.798 2.014

Bonds of each atom but hydrogen, with their lengths:
C1: O13 2.322, C14 2.859, C20 2.744
C2: H3 2.047, N5 2.542, C20 2.588
N5: C2 2.542, C10 2.739, C16 2.759
Si6: C16 3.567, H17 2.784, H18 2.789, H22 2.796
C10: H4 2.064, N5 2.739, H9 2.060, H15 2.051
O13: C1 2.322
C14: C1 2.859, H12 2.058, H19 2.052, H21 2.061
C16: N5 2.759, Si6 3.567, H8 2.062, H11 2.060
C20: C1 2.744, C2 2.588, H7 2.045

Double bonds: C1=O13, C2=C20

SMILES: CC(=O)/C=C\N(C)C[SiH3]

Atoms in the order of the SMILES: C14, C1, O13, C20, C2, N5, C10, C16, Si6

---

17
C4H7NO5
H 1.602 -2.164 -3.792
O 2.631 -2.062 -2.293
H 4.003 -0.419 2.122
H -4.239 4.040 -3.547
C 2.537 -1.849 2.085
H -3.729 4.044 -0.210
H 3.332 -3.734 2.261
O -0.066 0.823 -0.311
O 1.612 0.081 5.913
N 0.899 -1.440 4.341
H -0.575 -3.008 -0.301
H -1.388 5.248 -2.235
O -1.036 -2.695 4.462
C -1.675 1.258 -2.243
C -2.854 3.817 -2.055
O -2.044 -0.270 -3.892
C 0.991 -1.675 -0.303

Bonds of each atom but hydrogen, with their lengths:
O2: H1 1.821, C17 2.608
C5: H3 2.048, H7 2.053, N10 2.818, C17 2.850
O8: C14 2.552, C17 2.712
O9: N10 2.301
N10: C5 2.818, O9 2.301, O13 2.310
O13: N10 2.310
C14: O8 2.552, C15 2.824, O16 2.278
C15: H4 2.048, H6 2.055, H12 2.057, C14 2.824
O16: C14 2.278
C17: O2 2.608, C5 2.850, O8 2.712, H11 2.057

Double bonds: O9=N10, C14=O16

SMILES: CC(=O)O[C@@H](O)C[N+](=O)[O-]

Atoms in the order of the SMILES: C15, C14, O16, O8, C17, O2, C5, N10, O9, O13

---

28
C11H11NO4S
O 6.963 -8.879 -0.759
S -5.831 6.632 1.134
H -0.716 -4.344 -1.523
H -3.122 -0.964 -3.380
H 2.696 -7.548 -1.201
C 1.216 -3.739 -1.274
C 1.811 -1.175 -1.134
H -6.596 1.731 -1.896
H -3.690 7.150 5.089
C -4.642 3.520 1.092
O -3.948 2.428 2.973
H -3.360 -1.265 -0.082
C 3.103 -5.554 -1.094
C -5.644 7.211 4.475
O 0.433 3.054 -1.307
H 8.176 -1.689 -0.346
C 6.224 -2.214 -0.609
C 4.320 -0.428 -0.801
C 5.572 -4.749 -0.766
H 4.737 1.567 -0.692
C -4.657 2.317 -1.507
C -0.165 0.841 -1.334
H -6.429 9.081 4.793
H -4.137 3.731 -2.906
O 9.739 -5.911 -0.256
N 7.581 -6.661 -0.579
C -2.902 0.056 -1.598
H -6.736 5.804 5.493

Bonds of each atom but hydrogen, with their lengths:
O1: N26 2.310
S2: C10 3.332, C14 3.396
C6: H3 2.040, C7 2.636, C13 2.624
C7: C6 2.636, C18 2.639, C22 2.830
C10: S2 3.332, O11 2.283, C21 2.864
O11: C10 2.283
C13: H5 2.038, C6 2.624, C19 2.618
C14: S2 3.396, H9 2.049, H23 2.053, H28 2.051
O15: C22 2.293
C17: H16 2.038, C18 2.618, C19 2.622
C18: C7 2.639, C17 2.618, H20 2.041
C19: C13 2.618, C17 2.622, N26 2.780
C21: H8 2.063, C10 2.864, H24 2.056, C27 2.864
C22: C7 2.830, O15 2.293, C27 2.860
O25: N26 2.307
N26: O1 2.310, C19 2.780, O25 2.307
C27: H4 2.065, H12 2.062, C21 2.864, C22 2.860

Double bonds: C10=O11, O15=C22, O25=N26
Aromatic bonds: C6:C7, C6:C13, C7:C18, C13:C19, C17:C18, C17:C19

SMILES: CSC(=O)CCC(=O)c1ccc([N+](=O)[O-])cc1

Atoms in the order of the SMILES: C14, S2, C10, O11, C21, C27, C22, O15, C7, C18, C17, C19, N26, O25, O1, C13, C6

---

14
C4H9B
H -1.859 -0.925 3.332
B -2.144 0.811 1.931
C -1.362 -0.431 -2.469
H 2.203 -3.584 -1.138
H -2.789 0.951 -2.941
C 2.468 -1.818 -0.119
H 1.830 2.538 2.174
H -4.209 1.434 1.305
C 0.444 0.061 -0.738
H -0.226 4.065 -0.061
C 0.207 2.334 0.942
H 2.489 -2.213 1.902
H 4.310 -1.036 -0.614
H -1.361 -2.191 -3.507

Bonds of each atom but hydrogen, with their lengths:
B2: H1 2.249, H8 2.246, C11 2.971
C3: H5 2.042, C9 2.550, H14 2.043
C6: H4 2.056, C9 2.830, H12 2.059, H13 2.061
C9: C3 2.550, C6 2.830, C11 2.836
C11: B2 2.971, H7 2.048, C9 2.836, H10 2.047

Double bond: C3=C9

SMILES: BCC(=C)C

Atoms in the order of the SMILES: B2, C11, C9, C3, C6

---

21
C6H12O2S
H 1.811 0.565 -1.699
H 5.735 -1.921 1.722
H -5.434 -0.581 -1.612
H -1.558 1.311 -4.793
C -1.241 4.401 0.523
H -3.177 -3.696 0.511
H 5.442 -2.295 5.044
C 0.704 -2.505 -0.122
C 4.650 -2.812 3.221
S 1.437 -1.687 3.156
H 4.707 -4.857 3.014
C -2.361 1.867 -2.981
H -2.054 3.070 1.870
O -0.390 3.153 -1.688
O 2.203 -1.221 -1.867
C -3.394 -0.405 -1.608
H 0.396 5.298 1.368
H -3.903 3.193 -3.345
H -2.646 5.835 0.033
H 1.175 -4.501 -0.337
C -2.103 -2.219 -0.414

Bonds of each atom but hydrogen, with their lengths:
C5: H13 2.061, O14 2.678, H17 2.049, H19 2.067
C8: S10 3.457, O15 2.635, H20 2.062, C21 2.837
C9: H2 2.054, H7 2.054, S10 3.405, H11 2.056
S10: C8 3.457, C9 3.405
C12: H4 2.058, O14 2.685, C16 2.849, H18 2.066
O14: C5 2.678, C12 2.685
O15: H1 1.836, C8 2.635
C16: H3 2.048, C12 2.849, C21 2.526
C21: H6 2.047, C8 2.837, C16 2.526

Double bond: C16=C21

SMILES: COC/C=C\[C@@H](O)SC

Atoms in the order of the SMILES: C5, O14, C12, C16, C21, C8, O15, S10, C9

---

20
C7H10O3
H -2.965 -1.059 6.379
C 3.172 1.040 0.622
H 0.082 -4.374 -1.086
H 1.832 -2.164 -2.850
H -2.712 -2.005 -3.829
O 3.509 2.408 2.725
H -3.642 2.389 -3.439
H -0.349 2.142 -3.944
H 4.506 3.853 2.227
C -2.029 -1.089 -2.109
C -0.104 -1.194 3.193
C -1.866 1.730 -2.616
O 4.128 1.556 -1.373
C 1.679 -1.375 1.092
H -2.418 2.644 0.915
O -1.284 3.151 -0.408
C -1.646 -1.126 4.868
H 3.134 -2.740 1.642
H -3.463 -1.429 -0.661
C 0.441 -2.362 -1.345

Bonds of each atom but hydrogen, with their lengths:
C2: O6 2.531, O13 2.272, C14 2.878
O6: C2 2.531, H9 1.825
C10: H5 2.065, C12 2.869, H19 2.066, C20 2.882
C11: C14 2.762, C17 2.278
C12: H7 2.065, H8 2.058, C10 2.869, O16 2.689
O13: C2 2.272
C14: C2 2.878, C11 2.762, H18 2.069, C20 2.906
O16: C12 2.689, H15 1.815
C17: H1 2.007, C11 2.278
C20: H3 2.060, H4 2.059, C10 2.882, C14 2.906

Double bond: C2=O13
Triple bond: C11#C17

SMILES: C#C[C@@H](CCCO)C(=O)O

Atoms in the order of the SMILES: C17, C11, C14, C20, C10, C12, O16, C2, O13, O6

---

26
C10H14O2
C -0.564 0.133 -2.161
H 1.601 2.494 -4.637
C 1.006 -0.372 2.037
C -3.055 -2.624 0.836
H 4.075 6.017 -4.222
O 5.329 3.730 -1.292
H -6.432 -2.531 3.107
C -4.785 -1.347 2.756
C 5.644 4.773 -3.732
H -3.775 -1.122 4.550
H -1.188 -5.053 3.567
H -4.150 -2.871 -0.898
H -1.023 -6.152 0.432
C 1.465 1.710 -2.761
C 3.271 2.235 -0.929
H -1.964 -0.267 -3.599
O -5.733 1.000 1.896
H 5.816 3.295 -5.157
C 3.026 1.188 1.483
C -2.236 -5.215 1.801
C -0.832 -0.944 0.217
H -4.307 2.017 1.415
H 7.383 5.859 -3.660
H -3.873 -6.416 2.148
H 4.444 1.626 2.887
H 0.857 -1.160 3.919

Bonds of each atom but hydrogen, with their lengths:
C1: C14 2.639, H16 2.046, C21 2.624
C3: C19 2.612, C21 2.649, H26 2.046
C4: C8 2.883, H12 2.066, C20 2.884, C21 2.854
O6: C9 2.672, C15 2.569
C8: C4 2.883, H7 2.059, H10 2.071, O17 2.673
C9: H5 2.061, O6 2.672, H18 2.060, H23 2.052
C14: C1 2.639, H2 2.038, C15 2.626
C15: O6 2.569, C14 2.626, C19 2.641
O17: C8 2.673, H22 1.816
C19: C3 2.612, C15 2.641, H25 2.043
C20: C4 2.884, H11 2.060, H13 2.055, H24 2.060
C21: C1 2.624, C3 2.649, C4 2.854

Aromatic bonds: C1:C14, C1:C21, C3:C19, C3:C21, C14:C15, C15:C19

SMILES: COc1ccc([C@@H](C)CO)cc1

Atoms in the order of the SMILES: C9, O6, C15, C19, C3, C21, C4, C20, C8, O17, C1, C14

---

19
C7H11Cl
H -4.902 -1.373 -3.083
C -3.991 0.475 -2.996
H 1.893 3.059 0.228
H -2.775 0.625 -4.653
C -0.580 -1.266 -0.184
H -4.316 4.008 0.690
C 3.007 1.528 1.007
C 1.826 -0.996 0.573
C 3.523 -3.224 0.984
H 5.167 -3.131 -0.261
H 4.227 -3.240 2.923
H 4.921 1.582 0.263
Cl 3.333 2.173 4.338
H 2.534 -4.992 0.634
H -1.851 2.709 2.806
C -2.473 0.726 -0.610
H -1.215 -3.175 -0.600
H -5.443 1.924 -3.111
C -2.887 2.589 1.050

Bonds of each atom but hydrogen, with their lengths:
C2: H1 2.062, H4 2.061, C16 2.839, H18 2.055
C5: C8 2.537, C16 2.781, H17 2.054
C7: H3 2.047, C8 2.820, H12 2.054, Cl13 3.408
C8: C5 2.537, C7 2.820, C9 2.831
C9: C8 2.831, H10 2.064, H11 2.063, H14 2.056
Cl13: C7 3.408
C16: C2 2.839, C5 2.781, C19 2.529
C19: H6 2.046, H15 2.042, C16 2.529

Double bonds: C5=C8, C16=C19

SMILES: C=C(C)/C=C(/C)CCl

Atoms in the order of the SMILES: C19, C16, C2, C5, C8, C9, C7, Cl13